**Proton affinities of C#CC(=O)C1CC1, computed (gas phase, 298.15 K, ±0.4 kcal/mol)**

ion formed: atom | proton affinity (kcal/mol)
C#CC(=[OH+])C1CC1: O | 200.8